Heats of reaction, computed (isolated molecules, 298.15 K, machine-learned potential, ±3 kJ/mol):

| reaction | ΔH (kJ/mol) | Gibbs energy of reaction (kJ/mol) |
| --- | --- | --- |
| CC#Cc1ccn[nH]1 + O[N+](=O)[O-] = CC#Cc1cc([N+](=O)[O-])n[nH]1 + O | -110 | -104 |
| CC#Cc1ccn[nH]1 + ClCl = CC#Cc1[nH]ncc1Cl + Cl | -108 | -107 |
| CC(=O)Cc1cc(C(C)(C)C)n[nH]1 + CO = COC(C)(O)Cc1cc(C(C)(C)C)n[nH]1 | -47 | 10 |
| CC(=O)Cc1cc(C(C)(C)C)n[nH]1 + [H][H] = CC(O)Cc1cc(C(C)(C)C)n[nH]1 | -64 | -25 |
| CC(=O)Cc1cc(C)n[nH]1 + ClCl = CC(=O)C(Cl)c1cc(C)n[nH]1 + Cl | -108 | -106 |
| CC(=O)Cc1cc(C)n[nH]1 + CO = COC(C)(O)Cc1cc(C)n[nH]1 | -47 | 10 |